Computed tautomeric equilibria (gas phase, 298.15 K, from a machine-learned potential, ±1.2 kJ/mol)

tautomer A: tautomer B | ΔH (A to B) (kJ/mol) | ΔG (A to B) (kJ/mol)
- O=CC=C(O)O: O=CCC(=O)O | -15 | -23
- O=C(O)C=CO: O=CCC(=O)O | 16 | 9